A relaxed molecule, computed positions (Å). Atoms in the order of the SMILES, hydrogens last

12
C3H5NO3
N 0.554 1.788 -0.084
C -0.048 0.807 -0.783
O -0.833 0.971 -1.698
C 0.313 -0.602 -0.355
C -0.763 -1.284 0.461
O 0.011 -1.003 1.657
O 1.187 -0.661 0.797
H 0.317 2.742 -0.284
H 1.119 1.550 0.711
H 0.723 -1.143 -1.204
H -0.840 -2.355 0.294
H -1.740 -0.810 0.488

Bonds of each atom but hydrogen, with their lengths:
N1: C2 1.347, H8 1.003, H9 1.004
C2: N1 1.347, O3 1.217, C4 1.516
O3: C2 1.217
C4: C2 1.516, C5 1.513, O7 1.447, H10 1.087
C5: C4 1.513, O6 1.452, H11 1.087, H12 1.086
O6: C5 1.452, O7 1.497
O7: C4 1.447, O6 1.497

Double bond: C2=O3

SMILES: NC(=O)[C@@H]1COO1